Relaxed molecules, computed positions (Å). Atoms in the order of the SMILES, hydrogens last

atom  x (Å)  y (Å)  z (Å)
O1    -3.32  -0.13  -0.59
C2    -3.05  0.66   -1.75
C3    -1.75  1.39   -1.52
C4    -0.58  0.44   -1.32
C5    0.74   1.13   -1.07
Br6   1.28   2.13   -2.68
C7    1.88   0.19   -0.71
C8    1.65   -0.46  0.64
C9    1.18   -1.77  0.74
C10   0.94   -2.34  1.99
C11   1.15   -1.60  3.14
C12   1.62   -0.29  3.05
C13   1.87   0.27   1.81
H14   -4.14  -0.60  -0.73
H15   -3.85  1.38   -1.92
H16   -2.97  0.02   -2.63
H17   -1.85  2.04   -0.65
H18   -1.56  2.03   -2.38
H19   -0.79  -0.19  -0.44
H20   -0.48  -0.23  -2.18
H21   0.64   1.91   -0.31
H22   2.82   0.75   -0.69
H23   1.98   -0.58  -1.48
H24   1.01   -2.34  -0.16
H25   0.57   -3.35  2.05
H26   0.96   -2.04  4.11
H27   1.80   0.28   3.95
H28   2.24   1.29   1.74

SMILES: OCCC[C@H](Br)Cc1ccccc1

atom  x (Å)  y (Å)  z (Å)
C1    -0.14  3.45   1.68
C2    0.40   2.39   1.90
C3    1.04   1.10   2.14
N4    0.65   0.17   1.11
C5    1.06   -1.11  1.12
S6    2.03   -1.76  2.30
N7    0.59   -1.89  0.08
C8    -0.10  -1.40  -1.03
C9    -1.43  -1.08  -1.11
C10   -1.79  -0.58  -2.39
C11   -0.73  -0.52  -3.25
S12   0.72   -1.05  -2.52
H13   -0.60  4.39   1.50
H14   2.13   1.21   2.16
H15   0.75   0.71   3.12
H16   0.06   0.50   0.36
H17   0.99   -2.81  0.07
H18   -2.11  -1.23  -0.29
H19   -2.79  -0.28  -2.66
H20   -0.73  -0.20  -4.28

SMILES: C#CCNC(=S)Nc1cccs1

atom  x (Å)  y (Å)  z (Å)
C1    -0.07  -1.36  2.30
O2    0.50   -1.87  1.12
C3    -0.26  -1.61  -0.06
C4    -1.66  -2.24  -0.06
C5    -2.65  -1.08  0.18
C6    -1.84  0.14   -0.12
C7    -0.53  -0.13  -0.28
C8    0.54   0.83   -0.59
C9    0.26   2.11   -1.06
C10   1.27   3.00   -1.36
C11   2.61   2.63   -1.19
C12   2.90   1.36   -0.72
C13   1.88   0.46   -0.42
H14   -0.13  -0.27  2.29
H15   0.59   -1.66  3.11
H16   -1.07  -1.76  2.49
H17   0.36   -2.02  -0.86
H18   -1.73  -3.03  0.67
H19   -1.85  -2.68  -1.04
H20   -3.02  -1.06  1.21
H21   -3.53  -1.15  -0.46
H22   -2.27  1.13   -0.17
H23   -0.77  2.41   -1.22
H24   1.03   3.99   -1.73
H25   3.40   3.33   -1.42
H26   3.93   1.06   -0.58
H27   2.12   -0.52  -0.04

SMILES: CO[C@H]1CCC=C1c1ccccc1

atom  x (Å)  y (Å)  z (Å)
C1    0.10   0.45   -2.33
C2    -0.66  0.56   -1.04
O3    -1.84  0.78   -0.96
N4    0.18   0.46   0.11
C5    -0.21  -0.35  1.00
C6    0.53   -0.46  2.30
F7    0.51   -1.78  2.72
H8    0.73   -0.43  -2.32
H9    0.76   1.32   -2.43
H10   -0.59  0.43   -3.17
H11   -1.10  -0.97  0.89
H12   0.04   0.14   3.06
H13   1.56   -0.14  2.18

SMILES: CC(=O)/N=C/CF

atom  x (Å)  y (Å)  z (Å)
C1    -1.39  -1.86  1.49
C2    -0.13  -1.45  1.59
C3    0.34   -0.06  1.27
C4    1.01   0.57   2.46
C5    2.28   0.96   2.47
O6    -0.78  0.72   0.87
C7    -0.42  1.85   0.11
C8    -0.22  1.52   -1.34
C9    -0.50  0.33   -1.85
O10   -0.31  0.10   -3.20
C11   -0.52  -1.16  -3.61
F12   0.28   -2.03  -2.99
F13   -1.77  -1.56  -3.39
F14   -0.28  -1.22  -4.90
H15   -2.18  -1.19  1.17
H16   -1.66  -2.88  1.73
H17   0.65   -2.13  1.91
H18   1.06   -0.11  0.45
H19   0.38   0.69   3.34
H20   2.73   1.40   3.34
H21   2.90   0.84   1.59
H22   -1.23  2.57   0.22
H23   0.48   2.32   0.51
H24   0.16   2.30   -1.99
H25   -0.88  -0.50  -1.27

SMILES: C=CC(C=C)OC/C=C/OC(F)(F)F

atom  x (Å)  y (Å)  z (Å)
C1    -1.13  3.10   1.25
C2    -0.11  2.08   1.04
C3    0.75   1.24   0.87
C4    1.75   0.20   0.68
C5    1.12   -1.07  0.15
S6    0.92   -2.43  1.01
O7    0.74   -0.88  -1.11
C8    0.03   -1.94  -1.75
C9    -1.36  -2.09  -1.19
O10   -2.12  -2.94  -1.57
H11   -1.17  3.39   2.29
H12   -2.11  2.72   0.96
H13   -0.92  3.98   0.65
H14   2.51   0.53   -0.03
H15   2.24   -0.03  1.63
H16   -0.03  -1.65  -2.80
H17   0.57   -2.88  -1.65
H18   -1.66  -1.33  -0.44

SMILES: CC#CCC(=S)OCC=O